**Proton affinities, computed (isolated molecules, 298.15 K, ±1.9 kJ/mol)**

**N#Cc1cscc1O**

{"ion_formed": "[NH+]#Cc1cscc1O", "atom": "N", "proton_affinity_kj_per_mol": 822}
{"ion_formed": "N#Cc1cscc1[OH2+]", "atom": "O", "proton_affinity_kj_per_mol": 702}

**OCc1nnno1**

{"ion_formed": "OCc1[nH+]nno1", "atom": "N", "proton_affinity_kj_per_mol": 817}
{"ion_formed": "OCc1n[nH+]no1", "atom": "N", "proton_affinity_kj_per_mol": 762}
{"ion_formed": "OCc1nn[nH+]o1", "atom": "N", "proton_affinity_kj_per_mol": 722}
{"ion_formed": "[OH2+]Cc1nnno1", "atom": "O", "proton_affinity_kj_per_mol": 720}

**N#CCCCCC#N**

{"ion_formed": "N#CCCCCC#[NH+]", "atom": "N", "proton_affinity_kj_per_mol": 802}

**CSCCCSC**

{"ion_formed": "CSCCC[SH+]C", "atom": "S", "proton_affinity_kj_per_mol": 872}

**NC1NCCC1C=NO**

{"ion_formed": "NC1[NH2+]CCC1C=NO", "atom": "N", "proton_affinity_kj_per_mol": 974}
{"ion_formed": "[NH3+]C1NCCC1C=NO", "atom": "N", "proton_affinity_kj_per_mol": 964}
{"ion_formed": "NC1NCCC1C=[NH+]O", "atom": "N", "proton_affinity_kj_per_mol": 918}

**N=C=NCC1CC1**

{"ion_formed": "[NH2+]=C=NCC1CC1", "atom": "N", "proton_affinity_kj_per_mol": 890}
{"ion_formed": "N=C=[NH+]CC1CC1", "atom": "N", "proton_affinity_kj_per_mol": 868}

**N#CC1CCC(Cl)C1**

{"ion_formed": "[NH+]#CC1CCC(Cl)C1", "atom": "N", "proton_affinity_kj_per_mol": 814}

**C=C(O)CCC(C)=O**

{"ion_formed": "C=C(O)CCC(C)=[OH+]", "atom": "O", "proton_affinity_kj_per_mol": 873}

**CC(C)(CN)C[N+](=O)[O-]**

{"ion_formed": "CC(C)(C[NH3+])C[N+](=O)[O-]", "atom": "N", "proton_affinity_kj_per_mol": 921}

**CSC=CC(C)O**

{"ion_formed": "C[SH+]C=CC(C)O", "atom": "S", "proton_affinity_kj_per_mol": 849}

**COc1nsnc1Cl**

{"ion_formed": "COc1ns[nH+]c1Cl", "atom": "N", "proton_affinity_kj_per_mol": 827}
{"ion_formed": "COc1[nH+]snc1Cl", "atom": "N", "proton_affinity_kj_per_mol": 821}
{"ion_formed": "C[OH+]c1nsnc1Cl", "atom": "O", "proton_affinity_kj_per_mol": 710}